Computed enthalpies of homolysis (isolated molecules, 298.15 K, ±2 kJ/mol)

FC([SiH3])CC1CC1

bond: radicals formed, enthalpy of homolysis (kJ/mol)
- C-H: FC([SiH3])CC1[CH]C1 + [H], 455
- C-H: FC([SiH3])C[C]1CC1 + [H], 446
- C-F: [F] + [SiH3][CH]CC1CC1, 442
- C-C: [CH2]C(F)[SiH3] + [CH]1CC1, 407
- C-H: FC([SiH3])[CH]C1CC1 + [H], 400
- C-H: F[C]([SiH3])CC1CC1 + [H], 388
- Si-H: FC([SiH2])CC1CC1 + [H], 387
- C-C: F[CH][SiH3] + [CH2]C1CC1, 347
- C-Si: F[CH]CC1CC1 + [SiH3], 337

C=CC(Br)NC=COc1ccccc1

- C-H: C=CC(Br)NC=COc1cc[c]cc1 + [H], 476
- C-H: C=CC(Br)NC=COc1[c]cccc1 + [H], 474
- C-H: C=CC(Br)NC=COc1c[c]ccc1 + [H], 470
- C-H: [CH]=CC(Br)NC=COc1ccccc1 + [H], 467
- C-H: C=CC(Br)N[C]=COc1ccccc1 + [H], 466
- C-H: C=CC(Br)NC=[C]Oc1ccccc1 + [H], 465
- C-H: C=[C]C(Br)NC=COc1ccccc1 + [H], 448
- C-N: C=CC([NH])Br + [CH]=COc1ccccc1, 436
- C-C: [CH]=C + Br[CH]NC=COc1ccccc1, 406
- N-H: C=CC(Br)[N]C=COc1ccccc1 + [H], 355
- C-H: C=C[C](Br)NC=COc1ccccc1 + [H], 350
- C-O: [CH]=CNC(Br)C=C + [O]c1ccccc1, 338
- C-O: C=CC(Br)NC=C[O] + [c]1ccccc1, 280
- C-N: C=C[CH]Br + [NH]C=COc1ccccc1, 242
- C-Br: C=C[CH]NC=COc1ccccc1 + [Br], 217